One bond to hydrogen stretched or pressed, computed positions (Å) and forces (kcal/mol/Å, ±0.2). Atoms in the order of the SMILES, hydrogens last

| molecule | bond | relaxed length (Å) | length (Å) | force on H, away from its neighbour (kcal/mol/Å) | energy above the relaxed shape (kcal/mol) |
| --- | --- | --- | --- | --- | --- |
| COP(=O)(OC)[C@@H](C)CC(N)=O | C6–H18 | 1.087 | 1.305 | -91.6 | 12.2 |

COP(=O)(OC)[C@@H](C)CC(N)=O

26
positions, forces
C -2.873 -0.624 -0.415 -0.3 -0.2 0.0
O -1.661 -0.459 -1.165 1.1 0.0 0.6
P -0.464 0.353 -0.513 -3.6 -0.3 1.6
O -0.919 1.470 0.329 0.6 -0.1 -0.3
O 0.391 0.753 -1.771 -2.3 4.6 -6.4
C -0.091 1.805 -2.623 -61.6 -30.6 -38.1
C 0.596 -0.839 0.311 0.1 0.1 0.0
C 1.153 -1.869 -0.673 0.2 -0.2 -0.4
C 1.726 -0.136 1.099 0.6 -0.7 0.0
C 1.395 0.088 2.565 0.9 -0.5 0.2
N 0.432 1.002 2.816 -0.5 0.3 0.6
O 1.975 -0.530 3.443 -0.6 0.5 -0.7
H -2.717 -1.323 0.406 0.0 0.2 -0.2
H -3.206 0.334 -0.025 0.1 -0.3 -0.1
H -3.606 -1.032 -1.103 0.2 0.2 0.2
H -0.364 2.673 -2.028 -4.1 -1.6 -1.4
H 0.722 2.051 -3.296 -2.8 -2.3 -2.9
H -1.122 1.384 -3.303 72.2 30.6 47.3
H -0.061 -1.351 1.022 0.0 0.0 -0.2
H 1.861 -1.401 -1.354 -0.1 -0.1 0.1
H 1.670 -2.652 -0.121 0.0 0.0 0.0
H 0.362 -2.326 -1.266 0.0 0.0 0.2
H 2.608 -0.773 1.087 -0.5 0.4 0.1
H 1.991 0.813 0.628 0.1 0.0 0.0
H -0.113 1.407 2.067 0.1 -0.3 0.1
H 0.145 1.114 3.772 0.0 0.1 -0.3